Reaction enthalpies from bond strengths (computed, gas phase, 298.15 K, bond dissociation enthalpies in kJ/mol, ±2 kJ/mol)

N#Cc1cnc(CN)nc1 + OO -> NCO + N#Cc1cnc(O)nc1: ΔH -275 kJ/mol
  broken: C-C in N#Cc1cnc(CN)nc1 403, O-O in OO 210
  formed: C-O in NCO 387, C-O in N#Cc1cnc(O)nc1 501